## Enthalpies of homolysis (computed, isolated molecules, 298.15 K, machine-learned potential, ±0.02 eV)

### C=CC(C)C

bond,radicals formed,enthalpy of homolysis (eV)
C-C,vinyl radical ([CH]=C) + isopropyl radical (C[CH]C),4.281
C-C,C=C[CH]C + methyl radical ([CH3]),3.208
C-H,[CH]=CC(C)C + hydrogen atom ([H]),4.812
C-H,C=[C]C(C)C + hydrogen atom ([H]),4.679
C-H,C=C[C](C)C + hydrogen atom ([H]),3.596
C-H,[CH2]C(C)C=C + hydrogen atom ([H]),4.419

### CN(C)c1cccc(C=CCC(=O)O)c1

bond,radicals formed,enthalpy of homolysis (eV)
C-N,methyl radical ([CH3]) + C[N]c1cccc(C=CCC(=O)O)c1,3.033
C-N,C[N]C + O=C(O)CC=Cc1c[c]ccc1,4.102
C-C,CN(C)c1c[c]ccc1 + [CH]=CCC(=O)O,5.056
C-C,[CH]=Cc1cccc(N(C)C)c1 + [CH2]C(=O)O,4.199
C-C,[CH2]C=Cc1cccc(N(C)C)c1 + O=[C]O,3.193
C-O,CN(C)c1cccc(C=CC[C]=O)c1 + hydroxyl radical ([OH]),4.725
C-H,[CH2]N(C)c1cccc(C=CCC(=O)O)c1 + hydrogen atom ([H]),3.905
C-H,CN(C)c1[c]ccc(C=CCC(=O)O)c1 + hydrogen atom ([H]),4.832
C-H,CN(C)c1c[c]cc(C=CCC(=O)O)c1 + hydrogen atom ([H]),4.881
C-H,CN(C)c1cc[c]c(C=CCC(=O)O)c1 + hydrogen atom ([H]),4.925
C-H,CN(C)c1cccc([C]=CCC(=O)O)c1 + hydrogen atom ([H]),4.528
C-H,CN(C)c1cccc(C=[C]CC(=O)O)c1 + hydrogen atom ([H]),4.750
C-H,CN(C)c1cccc(C=C[CH]C(=O)O)c1 + hydrogen atom ([H]),3.329
O-H,CN(C)c1cccc(C=CCC([O])=O)c1 + hydrogen atom ([H]),4.744
C-H,CN(C)c1[c]c(C=CCC(=O)O)ccc1 + hydrogen atom ([H]),4.812